## Computed conformers (isolated molecules, atoms numbered as in the SMILES, hydrogens last, machine-learned potential, ±0.1 kcal/mol)

### NC[C@H]1CCC[C@H](CN)O1

conformer	shape	energy above the lowest (kcal/mol)
1	H11-N1-C2-C3 57°; N1-C2-C3-C4 -175°; C6-C7-C8-N9 179°; C7-C8-N9-H25 66°; C2 on C3 axial; C8 on C7 equatorial	0.00
2	H11-N1-C2-C3 -172°; N1-C2-C3-C4 68°; C6-C7-C8-N9 176°; C7-C8-N9-H25 177°; C2 on C3 axial; C8 on C7 equatorial	1.25
3	H11-N1-C2-C3 -172°; N1-C2-C3-C4 68°; C6-C7-C8-N9 179°; C7-C8-N9-H25 -64°; C2 on C3 axial; C8 on C7 equatorial	1.42
4	H11-N1-C2-C3 -172°; N1-C2-C3-C4 68°; C6-C7-C8-N9 -63°; C7-C8-N9-H25 66°; C2 on C3 axial; C8 on C7 equatorial	2.04
5	H11-N1-C2-C3 169°; N1-C2-C3-C4 177°; C6-C7-C8-N9 64°; C7-C8-N9-H25 -62°; C2 on C3 axial; C8 on C7 equatorial	2.07

### NC[C@H]1CCC[C@@H](CN)O1

conformer	shape	energy above the lowest (kcal/mol)
1	H11-N1-C2-C3 61°; N1-C2-C3-C4 176°; C6-C7-C8-N9 -179°; C7-C8-N9-H25 -54°; C2 on C3 equatorial; C8 on C7 equatorial	0.00
2	H11-N1-C2-C3 73°; N1-C2-C3-C4 65°; C6-C7-C8-N9 -176°; C7-C8-N9-H25 -177°; C2 on C3 equatorial; C8 on C7 equatorial	1.18
3	H11-N1-C2-C3 -64°; N1-C2-C3-C4 179°; C6-C7-C8-N9 -63°; C7-C8-N9-H25 78°; C2 on C3 equatorial; C8 on C7 equatorial	1.20
4	H11-N1-C2-C3 165°; N1-C2-C3-C4 62°; C6-C7-C8-N9 -176°; C7-C8-N9-H25 -59°; C2 on C3 equatorial; C8 on C7 equatorial	1.20
5	H11-N1-C2-C3 -63°; N1-C2-C3-C4 -180°; C6-C7-C8-N9 -65°; C7-C8-N9-H25 -57°; C2 on C3 equatorial; C8 on C7 equatorial	1.42

### COC(=O)NNc1nc(C(N)=O)ns1

conformer	shape	energy above the lowest (kcal/mol)
1	C1-O2-C3-O4 1°; O2-C3-N5-N6 -169°; C3-N5-N6-C7 -91°; N5-N6-C7-N8 165°; N8-C9-C10-N11 178°	0.00
2	C1-O2-C3-O4 3°; O2-C3-N5-N6 161°; C3-N5-N6-C7 -57°; N5-N6-C7-N8 -20°; N8-C9-C10-N11 -178°	0.56
3	C1-O2-C3-O4 -2°; O2-C3-N5-N6 14°; C3-N5-N6-C7 -88°; N5-N6-C7-N8 163°; N8-C9-C10-N11 -179°	0.74
4	C1-O2-C3-O4 -3°; O2-C3-N5-N6 14°; C3-N5-N6-C7 -86°; N5-N6-C7-N8 164°; N8-C9-C10-N11 -1°	1.43

### NC(F)(F)[N@]1C[C@@]1(CCO)OC(F)(F)F

conformer	shape	energy above the lowest (kcal/mol)
1	H16-N1-C2-F3 56°; N1-C2-N5-C6 159°; C6-C7-C8-C9 -159°; C7-C8-C9-O10 81°; C8-C9-O10-H24 -54°; hydrogen bond O10-H···N1 1.98 Å	0.00
2	H16-N1-C2-F3 56°; N1-C2-N5-C6 159°; C6-C7-C8-C9 -157°; C7-C8-C9-O10 88°; C8-C9-O10-H24 -59°; hydrogen bond O10-H···N1 1.97 Å	0.45
3	H16-N1-C2-F3 53°; N1-C2-N5-C6 145°; C6-C7-C8-C9 94°; C7-C8-C9-O10 -57°; C8-C9-O10-H24 82°	0.50
4	H16-N1-C2-F3 -177°; N1-C2-N5-C6 -100°; C6-C7-C8-C9 86°; C7-C8-C9-O10 -64°; C8-C9-O10-H24 175°	0.81
5	H16-N1-C2-F3 68°; N1-C2-N5-C6 -98°; C6-C7-C8-C9 92°; C7-C8-C9-O10 -57°; C8-C9-O10-H24 82°	1.29